Bonds broken and formed (calculated, isolated molecules, 298.15 K, bond dissociation enthalpies in kJ/mol, ±2 kJ/mol)

N#CC(O)CC(F)(F)F + F -> FCC(F)(F)F + N#CCO
Broken: C-C in N#CC(O)CC(F)(F)F 325, F-H in F 570
Formed: C-F in FCC(F)(F)F 462, C-H in N#CCO 363
ΔH = 895 - 825 = 70 kJ/mol

N#CC(O)CCl + BrBr -> Br + N#CC(O)C(Cl)Br
Broken: H-C in N#CC(O)CCl 418, Br-Br in BrBr 192
Formed: H-Br in Br 365, C-Br in N#CC(O)C(Cl)Br 274
ΔH = 610 - 639 = -29 kJ/mol